# Acidities (computed, isolated molecules, 298.15 K, ±2 kJ/mol)

## COCC(=O)c1cccc([N+](=O)[O-])c1

ion formed,atom,deprotonation enthalpy (kJ/mol)
CO[CH-]C(=O)c1cccc([N+](=O)[O-])c1,C,1453.8

## NCc1ccc2c(C(N)=O)c[nH]c2c1

ion formed,atom,deprotonation enthalpy (kJ/mol)
NCc1ccc2c(C(N)=O)c[n-]c2c1,N,1406.6
[NH-]C(=O)c1c[nH]c2cc(CN)ccc12,N,1486.4
[NH-]Cc1ccc2c(C(N)=O)c[nH]c2c1,N,1614.0